**Reaction thermochemistry, computed (isolated molecules, 298.15 K, ±0.4 to 0.9 kcal/mol)**

reaction	type	heat of reaction (kcal/mol)	Gibbs energy of reaction (kcal/mol)
C1=CC(c2ccncc2)OOC1 + bromine, BrBr ⇌ BrC1COOC(c2ccncc2)C1Br	addition of bromine to the C=C bond	-29.2	-17.5
C1=CC(c2ccncc2)OOC1 + nitric acid, O[N+](=O)[O-] ⇌ O=[N+]([O-])c1cnccc1C1C=CCOO1 + water, O	nitration of the aromatic ring with nitric acid	-27.4	-25.4
C1=CC(c2ccncc2)OOC1 + chlorine, ClCl ⇌ ClC1C=CC(c2ccncc2)OO1 + hydrogen chloride, Cl	chlorination of a saturated carbon	-31.4	-30.8
C1=CC(c2ccncc2)OOC1 + chlorine, ClCl ⇌ ClC1(c2ccncc2)C=CCOO1 + hydrogen chloride, Cl	chlorination of a saturated carbon	-30.1	-29.4
C1=CCOOC1 + chlorine, ClCl ⇌ ClC1C=CCOO1 + hydrogen chloride, Cl	chlorination of a saturated carbon	-31.2	-31.2
C1=CCOOC1 + water, O ⇌ OC1CCOOC1	addition of water to the C=C bond	-10.8	0.1
C1=CCOOC1 + hydrogen, [H][H] ⇌ C1CCOOC1	hydrogenation of the C=C bond	-29.9	-21.0
C1=CCOOC1 + hydrogen bromide, Br ⇌ BrC1CCOOC1	addition of hydrogen bromide to the C=C bond	-18.4	-7.9
CC(=O)CC1C=CCOO1 + methane, C ⇌ acetone, CC(C)=O + CC1C=CCOO1	exchange of groups with methane	2.5	0.3
CC(=O)CC1C=CCOO1 + chlorine, ClCl ⇌ CC(=O)CC1C=CC(Cl)OO1 + hydrogen chloride, Cl	chlorination of a saturated carbon	-31.2	-30.7
CC(=O)CC1C=CCOO1 + water, O ⇌ CC(O)(O)CC1C=CCOO1	hydration of the carbonyl group	-7.4	5.2
CC(=O)CC1C=CCOO1 + hydrogen bromide, Br ⇌ CC(=O)CC1CC(Br)COO1	addition of hydrogen bromide to the C=C bond	-18.4	-7.5
CC(=O)OC1C=CCOO1 + hydrogen chloride, Cl ⇌ CC(=O)OC1OOCCC1Cl	addition of hydrogen chloride to the C=C bond	-14.6	-3.4
CC(=O)OC1C=CCOO1 + water, O ⇌ acetic acid, CC(=O)O + OC1C=CCOO1	hydrolysis of the C(=O)-O bond	-0.1	-1.2
CC(=O)OC1C=CCOO1 + water, O ⇌ CC(=O)OC1OOCCC1O	addition of water to the C=C bond	-10.3	1.6
CC(=O)OC1C=CCOO1 + methane, C ⇌ ethane, CC + O=COC1C=CCOO1	exchange of groups with methane	10.4	10.2
CC(C)(C)C1C=CCOO1 + chlorine, ClCl ⇌ CC(C)(CCl)C1C=CCOO1 + hydrogen chloride, Cl	chlorination of a saturated carbon	-28.6	-27.6
CC(C)(C)C1C=CCOO1 + hydrogen, [H][H] ⇌ CC(C)(C)C1CCCOO1	hydrogenation of the C=C bond	-29.6	-20.6
CC(C)(C)C1C=CCOO1 + water, O ⇌ CC(C)(C)C1OOCCC1O	addition of water to the C=C bond	-10.1	2.0
CC(C)(C)C1C=CCOO1 + methane, C ⇌ isobutane, CC(C)C + CC1C=CCOO1	exchange of groups with methane	3.8	1.9
CC(C)C1C=CCOO1 + hydrogen chloride, Cl ⇌ CC(C)C1CC(Cl)COO1	addition of hydrogen chloride to the C=C bond	-16.7	-5.8
CC(C)C1C=CCOO1 + water, O ⇌ CC(C)C1OOCCC1O	addition of water to the C=C bond	-10.3	1.0
CC(C)C1C=CCOO1 + water, O ⇌ CC(C)C1CC(O)COO1	addition of water to the C=C bond	-10.9	0.4
CC(C)C1C=CCOO1 + chlorine, ClCl ⇌ CC(C)C1C=CC(Cl)OO1 + hydrogen chloride, Cl	chlorination of a saturated carbon	-31.5	-31.0
CN(C)C1C=CCOO1 + hydrogen bromide, Br ⇌ CN(C)C1CC(Br)COO1	addition of hydrogen bromide to the C=C bond	-18.0	-7.3
CN(C)C1C=CCOO1 + water, O ⇌ CN(C)C1CC(O)COO1	addition of water to the C=C bond	-10.2	1.0
CN(C)C1C=CCOO1 + water, O ⇌ CN(C)C1OOCCC1O	addition of water to the C=C bond	-12.8	-1.2
CN(C)C1C=CCOO1 + chlorine, ClCl ⇌ CN(C)C1C=CC(Cl)OO1 + hydrogen chloride, Cl	chlorination of a saturated carbon	-32.0	-31.4
CP(C)C1C=CCOO1 + hydrogen, [H][H] ⇌ CP(C)C1CCCOO1	hydrogenation of the C=C bond	-29.2	-20.2
CP(C)C1C=CCOO1 + water, O ⇌ CP(C)C1CC(O)COO1	addition of water to the C=C bond	-10.2	1.9
CP(C)C1C=CCOO1 + bromine, BrBr ⇌ CP(C)C1OOCC(Br)C1Br	addition of bromine to the C=C bond	-27.7	-15.8
CP(C)C1C=CCOO1 + chlorine, ClCl ⇌ CP(C)C1C=CC(Cl)OO1 + hydrogen chloride, Cl	chlorination of a saturated carbon	-32.1	-31.4
CS(=O)(=O)C1C=CCOO1 + bromine, BrBr ⇌ CS(=O)(=O)C1OOCC(Br)C1Br	addition of bromine to the C=C bond	-23.5	-11.5
CS(=O)(=O)C1C=CCOO1 + hydrogen bromide, Br ⇌ CS(=O)(=O)C1CC(Br)COO1	addition of hydrogen bromide to the C=C bond	-16.3	-5.4
CS(=O)(=O)C1C=CCOO1 + water, O ⇌ CS(=O)(=O)C1CC(O)COO1	addition of water to the C=C bond	-12.9	-0.8
CS(=O)(=O)C1C=CCOO1 + hydrogen chloride, Cl ⇌ CS(=O)(=O)C1CC(Cl)COO1	addition of hydrogen chloride to the C=C bond	-14.6	-3.8
C[Si](C)(C)C1C=CCOO1 + bromine, BrBr ⇌ C[Si](C)(C)C1OOCC(Br)C1Br	addition of bromine to the C=C bond	-28.3	-16.0
C[Si](C)(C)C1C=CCOO1 + water, O ⇌ C[Si](C)(C)C1CC(O)COO1	addition of water to the C=C bond	-9.7	1.8
C[Si](C)(C)C1C=CCOO1 + chlorine, ClCl ⇌ C[Si](C)(C)C1(Cl)C=CCOO1 + hydrogen chloride, Cl	chlorination of a saturated carbon	-33.8	-33.0
C[Si](C)(C)C1C=CCOO1 + hydrogen bromide, Br ⇌ C[Si](C)(C)C1OOCCC1Br	addition of hydrogen bromide to the C=C bond	-17.2	-5.5
Clc1ccc(C2C=CCOO2)cc1 + nitric acid, O[N+](=O)[O-] ⇌ O=[N+]([O-])c1cc(Cl)ccc1C1C=CCOO1 + water, O	nitration of the aromatic ring with nitric acid	-26.7	-24.5
Clc1ccc(C2C=CCOO2)cc1 + hydrogen bromide, Br ⇌ Clc1ccc(C2OOCCC2Br)cc1	addition of hydrogen bromide to the C=C bond	-18.4	-7.0
Clc1ccc(C2C=CCOO2)cc1 + hydrogen chloride, Cl ⇌ Clc1ccc(C2OOCCC2Cl)cc1	addition of hydrogen chloride to the C=C bond	-16.3	-5.1
Clc1ccc(C2C=CCOO2)cc1 + water, O ⇌ OC1CCOOC1c1ccc(Cl)cc1	addition of water to the C=C bond	-11.1	0.9
FC(F)(F)OC1C=CCOO1 + chlorine, ClCl ⇌ FC(F)(F)OC1C=CC(Cl)OO1 + hydrogen chloride, Cl	chlorination of a saturated carbon	-30.1	-29.6
FC(F)(F)OC1C=CCOO1 + hydrogen chloride, Cl ⇌ FC(F)(F)OC1CC(Cl)COO1	addition of hydrogen chloride to the C=C bond	-14.5	-3.6
FC(F)(F)OC1C=CCOO1 + hydrogen bromide, Br ⇌ FC(F)(F)OC1CC(Br)COO1	addition of hydrogen bromide to the C=C bond	-18.0	-7.0
FC(F)(F)OC1C=CCOO1 + water, O ⇌ OC1COOC(OC(F)(F)F)C1	addition of water to the C=C bond	-11.0	0.4